# Calculated deprotonation enthalpies (gas phase, 298.15 K, ±2 kJ/mol)

## CCCNC(=O)c1cccc(C(C)C)c1

ion formed,atom,deprotonation enthalpy (kJ/mol)
CCC[N-]C(=O)c1cccc(C(C)C)c1,N,1475.0

## C#Cc1cccc(C=CCC)c1

ion formed,atom,deprotonation enthalpy (kJ/mol)
[C-]#Cc1cccc(C=CCC)c1,C,1550.4

## CC(C)(C)CC(=O)CF

ion formed,atom,deprotonation enthalpy (kJ/mol)
CC(C)(C)[CH-]C(=O)CF,C,1492.6
CC(C)(C)CC(=O)[CH-]F,C,1513.1

## CC(C)(C)c1cc(CN)on1

ion formed,atom,deprotonation enthalpy (kJ/mol)
CC(C)(C)c1cc(C[NH-])on1,N,1611.6

## CC(=O)Nc1ncc(C#N)cn1

ion formed,atom,deprotonation enthalpy (kJ/mol)
CC(=O)[N-]c1ncc(C#N)cn1,N,1403.3
[CH2-]C(=O)Nc1ncc(C#N)cn1,C,1485.4

## COc1ccc(CC(N)=NO)cc1

ion formed,atom,deprotonation enthalpy (kJ/mol)
COc1ccc(CC([NH-])=NO)cc1,N,1520.3
COc1ccc(CC(N)=N[O-])cc1,O,1523.6